Calculated electron affinities of radicals (isolated molecules, 298.15 K, machine-learned potential, ±3 kJ/mol)

radical	anion	electron affinity (kJ/mol)
CN(C)c1csc([O])n1	CN(C)c1csc([O-])n1	215.0
[O]c1ccc2ccc([N+](=O)[O-])cc2n1	O=[N+]([O-])c1ccc2ccc([O-])nc2c1	340.6
O=C1OCC(c2ccc(C(F)(F)F)cc2)[C]1CO	O=C1OCC(c2ccc(C(F)(F)F)cc2)[C-]1CO	237.3
[O]CC1C(=O)OCC1c1ccc(C(F)(F)F)cc1	O=C1OCC(c2ccc(C(F)(F)F)cc2)C1C[O-]	278.4
COOC(=O)[CH]c1ccc(C(F)(F)F)cc1	COOC(=O)[CH-]c1ccc(C(F)(F)F)cc1	253.8
[C]#CCC(CCN)C1CC1	[C-]#CCC(CCN)C1CC1	289.1
C#CCC(CC[NH])C1CC1	C#CCC(CC[NH-])C1CC1	92.4
[NH]c1ccc(NC(=O)NC23CCCNCSC2CCSC3)cc1Br	[NH-]c1ccc(NC(=O)NC23CCCNCSC2CCSC3)cc1Br	220.6
Nc1ccc([N]C(=O)NC23CCCNCSC2CCSC3)cc1Br	Nc1ccc([N-]C(=O)NC23CCCNCSC2CCSC3)cc1Br	245.1
Nc1ccc(NC(=O)[N]C23CCCNCSC2CCSC3)cc1Br	Nc1ccc(NC(=O)[N-]C23CCCNCSC2CCSC3)cc1Br	308.3
[SiH3]C1=N[N]C=C1	[SiH3]c1cc[n-]n1	314.6
CN(C)[C](CC(N)=O)C(=O)NCC(F)(F)F	CN(C)[C-](CC(N)=O)C(=O)NCC(F)(F)F	189.9
CN(C)C([CH]C(N)=O)C(=O)NCC(F)(F)F	CN(C)C([CH-]C(N)=O)C(=O)NCC(F)(F)F	229.1
CN(C)C(CC([NH])=O)C(=O)NCC(F)(F)F	CN(C)C(CC([NH-])=O)C(=O)NCC(F)(F)F	339.7
CN(C)C(CC(N)=O)C(=O)[N]CC(F)(F)F	CN(C)C(CC(N)=O)C(=O)[N-]CC(F)(F)F	372.7